Proton affinities of N#Cc1cc2ccccc2[nH]1 (computed, isolated molecules, 298.15 K, from a machine-learned potential, ±2 kJ/mol):

| ion formed | atom | proton affinity (kJ/mol) |
| --- | --- | --- |
| [NH+]#Cc1cc2ccccc2[nH]1 | N | 818 |